**Bond dissociation enthalpies of CCCC=CN=[N+]=[N-] (calculated, gas phase, 298.15 K, ±1.9 kJ/mol)**

bond: radicals formed | bond dissociation enthalpy (kJ/mol)
- C-C: [CH2]C + [CH2]C=CN=[N+]=[N-] | 298.7
- C-H: CC[CH]C=CN=[N+]=[N-] + [H] | 346.9
- C-N: [CH]=CCCC + [N]=[N+]=[N-] | 362.5
- C-C: [CH3] + [CH2]CC=CN=[N+]=[N-] | 377.4
- C-H: C[CH]CC=CN=[N+]=[N-] + [H] | 414.0
- C-H: [CH2]CCC=CN=[N+]=[N-] + [H] | 425.0
- C-C: [CH2]CC + [CH]=CN=[N+]=[N-] | 430.1
- C-H: CCCC=[C]N=[N+]=[N-] + [H] | 454.1
- C-H: CCC[C]=CN=[N+]=[N-] + [H] | 463.9